# Calculated isomers (gas phase, 298.15 K)

## C8H18N2O3S2 (±0.7 kcal/mol)

isomer,relative enthalpy (kcal/mol)
CS[C@@H]1N[C@@H](C)[C@@H](CO)C[C@@H]1S(N)(=O)=O,0.0
CCO[C@@]1(S(=O)(=O)NCN)CCCCS1,10.4
CN[C@@]1(S(C)(=O)=O)S[C@H](OC)C[C@H]1CN,20.5

## C5H10O2S2 (±0.19 kcal/mol)

isomer,relative enthalpy (kcal/mol)
CS/C=C\OC[S@@](C)=O,0.0
CS/C=C/OC[S@@](C)=O,0.7

## C6H6N2O2 (±0.5 kcal/mol)

isomer,relative enthalpy (kcal/mol)
O=C(O)Cc1ncccn1,0.0
CC(=O)Oc1ncccn1,6.8
COC(=O)c1ncccn1,17.8
COc1ccc(C=[N+]=[N-])o1,75.4